Bond dissociation enthalpy by substituent (computed, isolated molecules, 298.15 K, ±0.6 kcal/mol):

substituent: molecule; product; bond dissociation enthalpy (kcal/mol)
- cyclobutyl: COc1ccc(C(N)(O)CC2CCC2)cc1; COc1ccc(C(N)([O])CC2CCC2)cc1 + [H]; 105.0
- H: COc1ccc(C(C)(N)O)cc1; COc1ccc(C(C)(N)[O])cc1 + [H]; 105.5
- silyl: COc1ccc(C(N)(O)C[SiH3])cc1; COc1ccc(C(N)([O])C[SiH3])cc1 + [H]; 105.5
- chloromethyl: COc1ccc(C(N)(O)CCCl)cc1; COc1ccc(C(N)([O])CCCl)cc1 + [H]; 106.4
- carbamoyl: COc1ccc(C(N)(O)CC(N)=O)cc1; COc1ccc(C(N)([O])CC(N)=O)cc1 + [H]; 108.6
- dimethylamino: COc1ccc(C(N)(O)CN(C)C)cc1; COc1ccc(C(N)([O])CN(C)C)cc1 + [H]; 108.8

- carbamoyl: NCc1cccc(NC(=O)CC(N)=O)c1; NCc1[c]c(NC(=O)CC(N)=O)ccc1 + [H]; 112.4
- aminomethyl: NCCC(=O)Nc1cccc(CN)c1; NCCC(=O)Nc1[c]c(CN)ccc1 + [H]; 112.4
- formyl: NCc1cccc(NC(=O)CC=O)c1; NCc1[c]c(NC(=O)CC=O)ccc1 + [H]; 112.6
- carboxy: NCc1cccc(NC(=O)CC(=O)O)c1; NCc1[c]c(NC(=O)CC(=O)O)ccc1 + [H]; 112.6
- phenyl: NCc1cccc(NC(=O)Cc2ccccc2)c1; NCc1[c]c(NC(=O)Cc2ccccc2)ccc1 + [H]; 112.6
- methoxycarbonyl: COC(=O)CC(=O)Nc1cccc(CN)c1; COC(=O)CC(=O)Nc1[c]c(CN)ccc1 + [H]; 112.6
- acetamido: CC(=O)NCC(=O)Nc1cccc(CN)c1; CC(=O)NCC(=O)Nc1[c]c(CN)ccc1 + [H]; 112.6
- isopropyl: CC(C)CC(=O)Nc1cccc(CN)c1; CC(C)CC(=O)Nc1[c]c(CN)ccc1 + [H]; 112.7
- H: CC(=O)Nc1cccc(CN)c1; CC(=O)Nc1[c]c(CN)ccc1 + [H]; 112.7
- amino: NCC(=O)Nc1cccc(CN)c1; NCC(=O)Nc1[c]c(CN)ccc1 + [H]; 112.7
- methyl: CCC(=O)Nc1cccc(CN)c1; CCC(=O)Nc1[c]c(CN)ccc1 + [H]; 112.8
- ethyl: CCCC(=O)Nc1cccc(CN)c1; CCCC(=O)Nc1[c]c(CN)ccc1 + [H]; 112.8
- methoxy: COCC(=O)Nc1cccc(CN)c1; COCC(=O)Nc1[c]c(CN)ccc1 + [H]; 112.8
- methylthio: CSCC(=O)Nc1cccc(CN)c1; CSCC(=O)Nc1[c]c(CN)ccc1 + [H]; 112.8
- dimethylamino: CN(C)CC(=O)Nc1cccc(CN)c1; CN(C)CC(=O)Nc1[c]c(CN)ccc1 + [H]; 112.9
- methylsulfonyl: CS(=O)(=O)CC(=O)Nc1cccc(CN)c1; CS(=O)(=O)CC(=O)Nc1[c]c(CN)ccc1 + [H]; 112.9
- ethynyl: C#CCC(=O)Nc1cccc(CN)c1; C#CCC(=O)Nc1[c]c(CN)ccc1 + [H]; 112.9
- cyclopropyl: NCc1cccc(NC(=O)CC2CC2)c1; NCc1[c]c(NC(=O)CC2CC2)ccc1 + [H]; 112.9
- chloro: NCc1cccc(NC(=O)CCl)c1; NCc1[c]c(NC(=O)CCl)ccc1 + [H]; 113.0
- bromo: NCc1cccc(NC(=O)CBr)c1; NCc1[c]c(NC(=O)CBr)ccc1 + [H]; 113.0
- trifluoromethyl: NCc1cccc(NC(=O)CC(F)(F)F)c1; NCc1[c]c(NC(=O)CC(F)(F)F)ccc1 + [H]; 113.0
- cyano: N#CCC(=O)Nc1cccc(CN)c1; N#CCC(=O)Nc1[c]c(CN)ccc1 + [H]; 113.0
- fluoro: NCc1cccc(NC(=O)CF)c1; NCc1[c]c(NC(=O)CF)ccc1 + [H]; 113.1
- hydroxymethyl: NCc1cccc(NC(=O)CCO)c1; NCc1[c]c(NC(=O)CCO)ccc1 + [H]; 113.1
- nitro: NCc1cccc(NC(=O)C[N+](=O)[O-])c1; NCc1[c]c(NC(=O)C[N+](=O)[O-])ccc1 + [H]; 113.1
- tert-butyl: CC(C)(C)CC(=O)Nc1cccc(CN)c1; CC(C)(C)CC(=O)Nc1[c]c(CN)ccc1 + [H]; 113.3
- acetyl: CC(=O)CC(=O)Nc1cccc(CN)c1; CC(=O)CC(=O)Nc1[c]c(CN)ccc1 + [H]; 113.3
- vinyl: C=CCC(=O)Nc1cccc(CN)c1; C=CCC(=O)Nc1[c]c(CN)ccc1 + [H]; 113.3
- mercapto: NCc1cccc(NC(=O)CS)c1; NCc1[c]c(NC(=O)CS)ccc1 + [H]; 113.5
- acetoxy: CC(=O)OCC(=O)Nc1cccc(CN)c1; CC(=O)OCC(=O)Nc1[c]c(CN)ccc1 + [H]; 113.5
- hydroxy: NCc1cccc(NC(=O)CO)c1; NCc1[c]c(NC(=O)CO)ccc1 + [H]; 113.6

- 2-thienyl: N=CCc1cccs1; [CH]=N + [CH2]c1cccs1; 74.1
- isopropenyl: C=C(C)CC=N; [CH2]C(=C)C + [CH]=N; 76.0
- 4-cyanophenyl: N#Cc1ccc(CC=N)cc1; [CH2]c1ccc(C#N)cc1 + [CH]=N; 76.1
- 4-nitrophenyl: N=CCc1ccc([N+](=O)[O-])cc1; [CH]=N + [CH2]c1ccc([N+](=O)[O-])cc1; 76.1
- 4-methoxyphenyl: COc1ccc(CC=N)cc1; [CH2]c1ccc(OC)cc1 + [CH]=N; 76.8
- phenyl: N=CCc1ccccc1; [CH]=N + [CH2]c1ccccc1; 77.0
- 4-pyridyl: N=CCc1ccncc1; [CH]=N + [CH2]c1ccncc1; 77.5
- ethynyl: C#CCC=N; C#C[CH2] + [CH]=N; 77.8
- cyano: N#CCC=N; [CH2]C#N + [CH]=N; 80.6
- dimethylamino: CN(C)CC=N; [CH2]N(C)C + [CH]=N; 80.8
- formyl: N=CCC=O; [CH]=N + [CH2]C=O; 81.2
- methylthio: CSCC=N; [CH2]SC + [CH]=N; 82.3
- amino: N=CCN; [CH]=N + [CH2]N; 82.6
- acetyl: CC(=O)CC=N; [CH2]C(C)=O + [CH]=N; 82.9
- acetamido: CC(=O)NCC=N; [CH2]NC(C)=O + [CH]=N; 84.8
- dimethylphosphino: CP(C)CC=N; [CH2]P(C)C + [CH]=N; 85.0
- carboxy: N=CCC(=O)O; [CH]=N + [CH2]C(=O)O; 85.2
- methoxy: COCC=N; [CH2]OC + [CH]=N; 85.3
- cyclopropyl: N=CCC1CC1; [CH]=N + [CH2]C1CC1; 86.1
- chloro: N=CCCl; [CH]=N + [CH2]Cl; 86.5
- oxiranyl: N=CCC1CO1; [CH]=N + [CH2]C1CO1; 86.6
- nitro: N=CC[N+](=O)[O-]; [CH]=N + [CH2][N+](=O)[O-]; 86.8
- silyl: N=CC[SiH3]; [CH]=N + [CH2][SiH3]; 87.8
- bromo: N=CCBr; [CH]=N + [CH2]Br; 87.9
- trifluoromethoxy: N=CCOC(F)(F)F; [CH]=N + [CH2]OC(F)(F)F; 87.9
- chloromethyl: N=CCCCl; [CH]=N + [CH2]CCl; 88.1
- cyclobutyl: N=CCC1CCC1; [CH]=N + [CH2]C1CCC1; 88.3
- trimethylsilyl: C[Si](C)(C)CC=N; [CH2][Si](C)(C)C + [CH]=N; 88.7
- tert-butyl: CC(C)(C)CC=N; [CH2]C(C)(C)C + [CH]=N; 89.0
- ethyl: CCCC=N; [CH2]CC + [CH]=N; 89.1
- trifluoromethyl: N=CCC(F)(F)F; [CH]=N + [CH2]C(F)(F)F; 89.1
- fluoro: N=CCF; [CH]=N + [CH2]F; 89.4
- allyl: C=CCCC=N; [CH2]CC=C + [CH]=N; 89.4
- propargyl: C#CCCC=N; C#CC[CH2] + [CH]=N; 89.5
- benzyl: N=CCCc1ccccc1; [CH]=N + [CH2]Cc1ccccc1; 89.8
- fluoromethyl: N=CCCF; [CH]=N + [CH2]CF; 90.0
- carboxymethyl: N=CCCC(=O)O; [CH]=N + [CH2]CC(=O)O; 90.3
- cyanomethyl: N#CCCC=N; [CH2]CC#N + [CH]=N; 91.0
- 2-hydroxyethyl: N=CCCCO; [CH]=N + [CH2]CCO; 91.3
- methylsulfonyl: CS(=O)(=O)CC=N; [CH2]S(C)(=O)=O + [CH]=N; 91.8